Dissociation curves (computed, gas phase, molecules kept rigid in the shapes that they have in contact, zero with the same shapes far apart, machine-learned potential, ±0.1 kcal/mol)

**O=[N+]([O-])CCl and C=O, Cl···O**

| distance (Å) | interaction energy (kcal/mol) |
| --- | --- |
| 3.10 | -3.9 |
| 3.30 | -5.6 |
| 3.50 | -6.0 |
| 3.70 | -5.7 |
| 3.90 | -5.1 |
| 4.20 | -4.1 |
| 4.50 | -3.1 |
| 5.00 | -2.0 |
| 5.50 | -1.2 |
| 6.50 | -0.5 |
| 7.50 | -0.3 |
| 9.50 | -0.1 |

**COC and CF, O···C**

| distance (Å) | interaction energy (kcal/mol) |
| --- | --- |
| 2.94 | -1.0 |
| 3.14 | -2.7 |
| 3.34 | -3.0 |
| 3.54 | -2.8 |
| 3.74 | -2.4 |
| 4.04 | -1.8 |
| 4.34 | -1.4 |
| 4.84 | -0.8 |
| 5.34 | -0.5 |
| 6.34 | -0.2 |
| 7.34 | -0.1 |
| 9.34 | -0.1 |

**C/N=C(/C)CO and c1ccsc1, C···S**

| distance (Å) | interaction energy (kcal/mol) |
| --- | --- |
| 3.33 | -3.5 |
| 3.53 | -6.1 |
| 3.73 | -6.7 |
| 3.93 | -6.3 |
| 4.13 | -5.6 |
| 4.43 | -4.4 |
| 4.73 | -3.3 |
| 5.23 | -2.1 |
| 5.73 | -1.3 |
| 6.73 | -0.6 |
| 7.73 | -0.3 |
| 9.73 | -0.1 |

**BCCF and Nc1ccccc1, B···C**

| distance (Å) | interaction energy (kcal/mol) |
| --- | --- |
| 2.51 | -3.2 |
| 2.71 | -6.5 |
| 2.91 | -7.3 |
| 3.11 | -6.8 |
| 3.31 | -6.0 |
| 3.61 | -4.6 |
| 3.91 | -3.4 |
| 4.41 | -2.1 |
| 4.91 | -1.3 |
| 5.91 | -0.5 |
| 6.91 | -0.3 |
| 8.91 | -0.1 |

**C[P@@H]C1CCC1 and C#C, P···C**

| distance (Å) | interaction energy (kcal/mol) |
| --- | --- |
| 3.36 | -1.6 |
| 3.56 | -2.6 |
| 3.76 | -2.9 |
| 3.96 | -2.7 |
| 4.16 | -2.4 |
| 4.46 | -1.9 |
| 4.76 | -1.5 |
| 5.26 | -0.9 |
| 5.76 | -0.6 |
| 6.76 | -0.3 |
| 7.76 | -0.1 |
| 9.76 | 0.0 |

**O=C(O)OCBr and C#N, H···N**

| distance (Å) | interaction energy (kcal/mol) |
| --- | --- |
| 1.49 | -2.1 |
| 1.69 | -6.5 |
| 1.89 | -7.5 |
| 2.09 | -7.0 |
| 2.29 | -6.0 |
| 2.59 | -4.6 |
| 2.89 | -3.4 |
| 3.39 | -2.1 |
| 3.89 | -1.4 |
| 4.89 | -0.7 |
| 5.89 | -0.4 |
| 7.89 | -0.1 |